**Bond dissociation enthalpies, computed (gas phase, 298.15 K, machine-learned potential, ±2 kJ/mol)**

O=C(O)c1cscc1C(=O)O

bond	radicals formed	bond dissociation enthalpy (kJ/mol)
C-H	O=C(O)c1[c]scc1C(=O)O + hydrogen atom, [H]	497.9
O-H	[O]C(=O)c1cscc1C(=O)O + hydrogen atom, [H]	456.6
C-O	O=[C]c1cscc1C(=O)O + hydroxyl radical, [OH]	448.9
C-C	O=[C]O + O=C(O)c1[c]csc1	438.3

O=C(O)c1cscc1C(F)(F)F

bond	radicals formed	bond dissociation enthalpy (kJ/mol)
C-F	O=C(O)c1cscc1[C](F)F + fluorine atom, [F]	506.8
C-H	O=C(O)c1cs[c]c1C(F)(F)F + hydrogen atom, [H]	500.6
C-H	O=C(O)c1[c]scc1C(F)(F)F + hydrogen atom, [H]	499.6
C-C	O=C(O)c1[c]csc1 + F[C](F)F	462.8
O-H	[O]C(=O)c1cscc1C(F)(F)F + hydrogen atom, [H]	461.5
C-O	O=[C]c1cscc1C(F)(F)F + hydroxyl radical, [OH]	455.5
C-C	O=[C]O + FC(F)(F)c1[c]csc1	448.5

O=C(O)c1cscc1C1CC1

bond	radicals formed	bond dissociation enthalpy (kJ/mol)
C-H	O=C(O)c1[c]scc1C1CC1 + hydrogen atom, [H]	496.0
C-H	O=C(O)c1cs[c]c1C1CC1 + hydrogen atom, [H]	493.6
C-C	O=C(O)c1[c]csc1 + [CH]1CC1	485.5
O-H	[O]C(=O)c1cscc1C1CC1 + hydrogen atom, [H]	457.4
C-O	O=[C]c1cscc1C1CC1 + hydroxyl radical, [OH]	454.8
C-C	O=[C]O + [c]1cscc1C1CC1	454.7
C-H	O=C(O)c1cscc1C1[CH]C1 + hydrogen atom, [H]	453.8
C-H	O=C(O)c1cscc1[C]1CC1 + hydrogen atom, [H]	414.3

O=C(O)c1cscc1CO

bond	radicals formed	bond dissociation enthalpy (kJ/mol)
C-H	O=C(O)c1[c]scc1CO + hydrogen atom, [H]	497.0
C-H	O=C(O)c1cs[c]c1CO + hydrogen atom, [H]	495.8
C-C	O=[C]O + OCc1[c]csc1	471.2
O-H	[O]C(=O)c1cscc1CO + hydrogen atom, [H]	467.0
C-O	O=[C]c1cscc1CO + hydroxyl radical, [OH]	462.0
O-H	[O]Cc1cscc1C(=O)O + hydrogen atom, [H]	446.0
C-C	O=C(O)c1[c]csc1 + [CH2]O	442.6
C-O	[CH2]c1cscc1C(=O)O + hydroxyl radical, [OH]	354.4
C-H	O=C(O)c1cscc1[CH]O + hydrogen atom, [H]	346.9

O=C(O)c1cscc1Cc1ccccc1

bond	radicals formed	bond dissociation enthalpy (kJ/mol)
C-H	O=C(O)c1cs[c]c1Cc1ccccc1 + hydrogen atom, [H]	496.8
C-H	O=C(O)c1[c]scc1Cc1ccccc1 + hydrogen atom, [H]	495.5
C-H	O=C(O)c1cscc1Cc1cc[c]cc1 + hydrogen atom, [H]	472.5
C-H	O=C(O)c1cscc1Cc1[c]cccc1 + hydrogen atom, [H]	471.9
C-H	O=C(O)c1cscc1Cc1c[c]ccc1 + hydrogen atom, [H]	471.0
C-C	O=[C]O + [c]1cscc1Cc1ccccc1	460.6
O-H	[O]C(=O)c1cscc1Cc1ccccc1 + hydrogen atom, [H]	459.4
C-O	O=[C]c1cscc1Cc1ccccc1 + hydroxyl radical, [OH]	456.0
C-C	O=C(O)c1[c]csc1 + benzyl radical, [CH2]c1ccccc1	400.4
C-C	[CH2]c1cscc1C(=O)O + phenyl radical, [c]1ccccc1	386.1
C-H	O=C(O)c1cscc1[CH]c1ccccc1 + hydrogen atom, [H]	351.3

O=C(O)c1cscc1Cl

bond	radicals formed	bond dissociation enthalpy (kJ/mol)
C-H	O=C(O)c1cs[c]c1Cl + hydrogen atom, [H]	501.9
C-H	O=C(O)c1[c]scc1Cl + hydrogen atom, [H]	497.1
O-H	[O]C(=O)c1cscc1Cl + hydrogen atom, [H]	457.6
C-O	O=[C]c1cscc1Cl + hydroxyl radical, [OH]	453.0
C-C	O=[C]O + Clc1[c]csc1	451.9
C-Cl	O=C(O)c1[c]csc1 + chlorine atom, [Cl]	401.4

O=C(O)c1cscc1F

bond	radicals formed	bond dissociation enthalpy (kJ/mol)
C-F	O=C(O)c1[c]csc1 + fluorine atom, [F]	518.9
C-H	O=C(O)c1cs[c]c1F + hydrogen atom, [H]	503.7
C-H	O=C(O)c1[c]scc1F + hydrogen atom, [H]	499.1
O-H	[O]C(=O)c1cscc1F + hydrogen atom, [H]	460.7
C-O	O=[C]c1cscc1F + hydroxyl radical, [OH]	455.8
C-C	O=[C]O + Fc1[c]csc1	454.4

O=C(O)c1cscc1O

bond	radicals formed	bond dissociation enthalpy (kJ/mol)
C-H	O=C(O)c1cs[c]c1O + hydrogen atom, [H]	503.5
C-H	O=C(O)c1[c]scc1O + hydrogen atom, [H]	497.1
C-O	O=C(O)c1[c]csc1 + hydroxyl radical, [OH]	492.0
C-C	O=[C]O + Oc1[c]csc1	483.3
O-H	[O]C(=O)c1cscc1O + hydrogen atom, [H]	474.3
C-O	O=[C]c1cscc1O + hydroxyl radical, [OH]	466.3
O-H	[O]c1cscc1C(=O)O + hydrogen atom, [H]	366.4